## Vibrations (calculated, isolated molecules, harmonic)

### CN(c1cccc2c1CC2)[C@@H]1CC[C@@H]2CSCC[C@H]21, C17H23NS

Frequencies (harmonic, cm-1): 24, 29, 32, 97, 140, 146, 156, 184, 208, 210, 248, 264, 277, 311, 317, 339, 356, 366, 416, 458, 482, 490, 509, 550, 563, 576, 615, 650, 682, 702, 711, 761, 768, 791, 799, 813, 846, 872, 872, 885, 912, 933, 961, 971, 973, 1004, 1025, 1042, 1048, 1059, 1072, 1076, 1088, 1098, 1104, 1135, 1142, 1144, 1149, 1160, 1180, 1196, 1202, 1213, 1222, 1227, 1228, 1250, 1262, 1269, 1284, 1301, 1315, 1319, 1322, 1334, 1340, 1356, 1361, 1366, 1396, 1406, 1435, 1461, 1468, 1469, 1474, 1474, 1482, 1492, 1494, 1502, 1512, 1526, 1536, 1623, 1652, 2976, 2986, 3007, 3022, 3027, 3034, 3036, 3045, 3064, 3069, 3070, 3081, 3094, 3094, 3097, 3105, 3113, 3119, 3134, 3138, 3177, 3204, 3215
Zero-point energy: 230.8 kcal/mol
Entropy at 298.15 K (vibrations below 60 cm^-1 counted as 60): 544.4 J/(mol K)
Rotational constants (GHz): 0.587, 0.217, 0.198

### CN(c1cccc2c1CC2)[C@@H]1CC[C@H]2CSCC[C@@H]21, C17H23NS

Frequencies (harmonic, cm-1): 26, 31, 44, 94, 146, 155, 159, 190, 211, 216, 255, 267, 287, 310, 324, 342, 350, 375, 398, 442, 483, 501, 527, 544, 567, 612, 639, 666, 685, 711, 738, 762, 768, 783, 799, 819, 830, 853, 871, 886, 902, 919, 955, 967, 973, 999, 1016, 1023, 1042, 1066, 1073, 1080, 1088, 1097, 1102, 1127, 1140, 1148, 1152, 1163, 1173, 1197, 1209, 1214, 1222, 1228, 1230, 1244, 1255, 1272, 1294, 1298, 1309, 1318, 1326, 1327, 1341, 1355, 1364, 1367, 1397, 1406, 1428, 1463, 1468, 1469, 1473, 1476, 1481, 1493, 1494, 1503, 1514, 1527, 1536, 1622, 1652, 2956, 2985, 3024, 3033, 3034, 3035, 3041, 3048, 3064, 3073, 3075, 3083, 3090, 3090, 3095, 3106, 3118, 3118, 3150, 3152, 3177, 3206, 3217
Zero-point energy: 231.0 kcal/mol
Entropy at 298.15 K (vibrations below 60 cm^-1 counted as 60): 541.6 J/(mol K)
Rotational constants (GHz): 0.594, 0.226, 0.211